Isomers of C11H8F4O, calculated (isolated molecules, 298.15 K, machine-learned potential, ±0.7 kcal/mol)

isomer: enthalpy above the lowest of these (kcal/mol)
O=C(/C=C/c1ccc(F)cc1)CC(F)(F)F: 0.0
C=C(/C=C/c1ccc(F)cc1)OC(F)(F)F: 12.2
Fc1ccc([C@H]2C=C(OC(F)(F)F)C2)cc1: 23.7
Fc1ccc(C=C=CCOC(F)(F)F)cc1: 28.1